Proton affinities, calculated (gas phase, 298.15 K, ±0.6 kcal/mol)

NCc1cc(O)cc(Cc2ccccc2)c1

ion formed: atom; proton affinity (kcal/mol)
[NH3+]Cc1cc(O)cc(Cc2ccccc2)c1: N; 224.3
NCc1cc([OH2+])cc(Cc2ccccc2)c1: O; 186.0

NCc1cc(S)cc(C(F)(F)F)c1

[NH3+]Cc1cc(S)cc(C(F)(F)F)c1: N; 214.6
NCc1cc([SH2+])cc(C(F)(F)F)c1: S; 187.0

NCc1cc(S)cc(C2CC2)c1

[NH3+]Cc1cc(S)cc(C2CC2)c1: N; 222.1
NCc1cc([SH2+])cc(C2CC2)c1: S; 196.2

NCc1cc([N+](=O)[O-])cc(C(F)(F)F)c1

[NH3+]Cc1cc([N+](=O)[O-])cc(C(F)(F)F)c1: N; 207.3